Conformers (calculated, gas phase, atoms numbered as in the SMILES, hydrogens last, ±0.4 kJ/mol)

OCC[C@H]1CCNCC[C@@H]2C[C@@H](Oc3cccnc3)CCCC[C@H]12:

| conformer | shape | ΔE (kJ/mol) |
| --- | --- | --- |
| 1 | H25-O1-C2-C3 180°; O1-C2-C3-C4 65°; C2-C3-C4-C5 76°; C11-C12-O13-C14 -160°; C12-O13-C14-C15 7° | 0.00 |
| 2 | H25-O1-C2-C3 65°; O1-C2-C3-C4 64°; C2-C3-C4-C5 75°; C11-C12-O13-C14 -77°; C12-O13-C14-C15 -7° | 2.54 |
| 3 | H25-O1-C2-C3 -59°; O1-C2-C3-C4 -174°; C2-C3-C4-C5 77°; C11-C12-O13-C14 -159°; C12-O13-C14-C15 5° | 3.35 |
| 4 | H25-O1-C2-C3 -56°; O1-C2-C3-C4 179°; C2-C3-C4-C5 62°; C11-C12-O13-C14 -72°; C12-O13-C14-C15 -10° | 4.84 |
| 5 | H25-O1-C2-C3 -61°; O1-C2-C3-C4 173°; C2-C3-C4-C5 61°; C11-C12-O13-C14 -75°; C12-O13-C14-C15 175° | 8.27 |

O=C/N=C/C=C\Cl:

| conformer | shape | ΔE (kJ/mol) |
| --- | --- | --- |
| 1 | O1-C2-N3-C4 -179°; N3-C4-C5-C6 -179° | 0.00 |
| 2 | O1-C2-N3-C4 -47°; N3-C4-C5-C6 -3° | 12.25 |

O=C/N=C\C=C/Cl:

| conformer | shape | ΔE (kJ/mol) |
| --- | --- | --- |
| 1 | O1-C2-N3-C4 -67°; N3-C4-C5-C6 -177° | 0.00 |
| 2 | O1-C2-N3-C4 -69°; N3-C4-C5-C6 -51° | 14.71 |